**Enthalpies of isomers, calculated (gas phase, 298.15 K)**

**C11H11ClO2 (±0.6 kcal/mol)**

isomer,ΔH relative to the lowest isomer listed (kcal/mol)
COC(=O)/C=C/c1cccc(CCl)c1,8.2
O=C(O)Cc1cccc(/C=C/CCl)c1,0.0
CC(=O)Oc1cccc(/C=C/CCl)c1,8.7
COC(=O)c1ccc(C2CC2)c(Cl)c1,16.7

**C5H8F3NOS (±0.2 kcal/mol)**

isomer,ΔH relative to the lowest isomer listed (kcal/mol)
C/N=C(\COC(F)(F)F)SC,0.5
C/N=C(/COC(F)(F)F)SC,0.0

**C14H16O3S (±0.8 kcal/mol)**

isomer,ΔH relative to the lowest isomer listed (kcal/mol)
CCOCOc1ccc([C@H](O)c2ccccc2)s1,11.4
COc1ccc([C@H](O)[C@@H](O)Cc2cccs2)cc1,0.0
COc1ccc(COCOCc2cccs2)cc1,18.3
C=C[C@H](S/C=C/CC(=O)O)c1ccc(OC)cc1,9.9
COc1ccc(/C=C/C=C/C=C/S(C)(=O)=O)cc1,30.7